Conformers (computed, isolated molecules, atoms numbered as in the SMILES, hydrogens last, from a machine-learned potential, ±0.004 eV)

**CSC/C=C\CCO**

conformer	shape	ΔE (eV)
1	C1-S2-C3-C4 170°; S2-C3-C4-C5 -109°; C4-C5-C6-C7 87°; C5-C6-C7-O8 -75°; C6-C7-O8-H20 68°	0.000
2	C1-S2-C3-C4 -63°; S2-C3-C4-C5 -105°; C4-C5-C6-C7 93°; C5-C6-C7-O8 -72°; C6-C7-O8-H20 61°	0.026
3	C1-S2-C3-C4 172°; S2-C3-C4-C5 98°; C4-C5-C6-C7 100°; C5-C6-C7-O8 -63°; C6-C7-O8-H20 57°	0.059
4	C1-S2-C3-C4 68°; S2-C3-C4-C5 -115°; C4-C5-C6-C7 135°; C5-C6-C7-O8 -65°; C6-C7-O8-H20 179°	0.064
5	C1-S2-C3-C4 66°; S2-C3-C4-C5 -110°; C4-C5-C6-C7 -108°; C5-C6-C7-O8 -175°; C6-C7-O8-H20 -179°	0.069

**CSC/C=C\CN**

conformer	shape	ΔE (eV)
1	C1-S2-C3-C4 -64°; S2-C3-C4-C5 112°; C4-C5-C6-N7 -128°; C5-C6-N7-H17 68°	0.000
2	C1-S2-C3-C4 66°; S2-C3-C4-C5 -107°; C4-C5-C6-N7 -124°; C5-C6-N7-H17 -177°	0.002
3	C1-S2-C3-C4 67°; S2-C3-C4-C5 -115°; C4-C5-C6-N7 -69°; C5-C6-N7-H17 -170°	0.043
4	C1-S2-C3-C4 -59°; S2-C3-C4-C5 -72°; C4-C5-C6-N7 107°; C5-C6-N7-H17 -70°	0.045
5	C1-S2-C3-C4 177°; S2-C3-C4-C5 81°; C4-C5-C6-N7 -116°; C5-C6-N7-H17 68°	0.048

**CSC/C=C/CO**

conformer	shape	ΔE (eV)
1	C1-S2-C3-C4 66°; S2-C3-C4-C5 -113°; C4-C5-C6-O7 118°; C5-C6-O7-H17 -55°	0.000
2	C1-S2-C3-C4 68°; S2-C3-C4-C5 -113°; C4-C5-C6-O7 -120°; C5-C6-O7-H17 58°	0.001
3	C1-S2-C3-C4 65°; S2-C3-C4-C5 -113°; C4-C5-C6-O7 -122°; C5-C6-O7-H17 -170°	0.034
4	C1-S2-C3-C4 64°; S2-C3-C4-C5 -114°; C4-C5-C6-O7 -118°; C5-C6-O7-H17 -68°	0.051
5	C1-S2-C3-C4 -171°; S2-C3-C4-C5 -115°; C4-C5-C6-O7 -121°; C5-C6-O7-H17 56°	0.059